**Vibrations, computed (gas phase, harmonic)**

C#C[C@@H]1[C@@H]([Si](C)(C)C)[C@H](Nc2cnoc2)CCC[C@H]1P(C)C, C17H29N2OPSi:

Harmonic vibrations (cm^-1): 26, 40, 48, 50, 56, 64, 81, 117, 124, 133, 146, 154, 159, 171, 174, 183, 188, 195, 203, 216, 226, 233, 237, 238, 257, 284, 302, 315, 328, 336, 356, 395, 422, 451, 481, 525, 530, 583, 608, 635, 638, 652, 655, 675, 679, 688, 696, 700, 717, 726, 757, 763, 767, 775, 786, 818, 827, 845, 859, 864, 867, 876, 886, 903, 916, 919, 927, 931, 951, 965, 986, 1035, 1041, 1057, 1082, 1129, 1131, 1137, 1176, 1182, 1195, 1213, 1222, 1265, 1283, 1289, 1291, 1295, 1299, 1309, 1316, 1324, 1329, 1338, 1355, 1369, 1383, 1388, 1403, 1411, 1421, 1459, 1459, 1461, 1464, 1467, 1471, 1472, 1477, 1478, 1481, 1485, 1487, 1492, 1499, 1538, 1677, 2158, 2944, 2974, 2982, 3024, 3025, 3026, 3026, 3028, 3028, 3035, 3040, 3050, 3069, 3078, 3099, 3104, 3105, 3107, 3110, 3111, 3112, 3113, 3118, 3119, 3124, 3244, 3284, 3458, 3550
Zero-point energy: 270.3 kcal/mol
Entropy at 298.15 K (vibrations below 60 cm^-1 counted as 60): 721.4 J/(mol K)
Rotational constants (GHz): 0.285, 0.182, 0.142

C#C[C@@H]1[C@@H](S)[C@@]2(C(=O)c3cncnn3)[C@@H](C)CCC[C@]12O, C15H17N3O2S:

Harmonic vibrations (cm^-1): 32, 61, 65, 95, 101, 119, 135, 161, 177, 190, 197, 222, 258, 267, 276, 281, 298, 328, 339, 346, 371, 383, 392, 420, 444, 460, 498, 513, 522, 530, 570, 638, 644, 654, 662, 693, 724, 742, 784, 817, 824, 834, 855, 861, 880, 937, 952, 968, 982, 997, 1017, 1020, 1031, 1042, 1054, 1064, 1074, 1095, 1114, 1136, 1140, 1155, 1170, 1189, 1202, 1205, 1212, 1232, 1268, 1292, 1295, 1308, 1328, 1342, 1348, 1365, 1386, 1392, 1407, 1418, 1441, 1444, 1483, 1491, 1501, 1510, 1511, 1555, 1604, 1754, 2172, 2707, 3009, 3040, 3046, 3059, 3070, 3073, 3096, 3110, 3115, 3117, 3137, 3138, 3205, 3212, 3462, 3716
Zero-point energy: 188.1 kcal/mol
Entropy at 298.15 K (vibrations below 60 cm^-1 counted as 60): 585.1 J/(mol K)
Rotational constants (GHz): 0.414, 0.257, 0.248

C#C[C@@H]1[C@@H](S)[C@]2(C(=O)c3cncnn3)[C@H](C)CCC[C@@]12O, C15H17N3O2S:

Harmonic vibrations (cm^-1): 34, 61, 76, 92, 105, 113, 136, 148, 184, 192, 195, 220, 246, 260, 266, 283, 299, 312, 330, 338, 358, 374, 382, 390, 407, 440, 446, 488, 522, 533, 586, 635, 640, 648, 667, 702, 754, 765, 779, 790, 821, 834, 865, 875, 887, 915, 948, 962, 984, 991, 1013, 1017, 1024, 1038, 1052, 1064, 1075, 1086, 1111, 1127, 1138, 1151, 1174, 1186, 1205, 1218, 1225, 1246, 1262, 1274, 1293, 1326, 1333, 1346, 1365, 1371, 1381, 1394, 1396, 1403, 1411, 1444, 1482, 1496, 1504, 1508, 1513, 1555, 1604, 1735, 2168, 2704, 3034, 3037, 3049, 3061, 3065, 3090, 3096, 3106, 3115, 3131, 3137, 3145, 3205, 3211, 3458, 3760
Zero-point energy: 187.8 kcal/mol
Entropy at 298.15 K (vibrations below 60 cm^-1 counted as 60): 588.6 J/(mol K)
Rotational constants (GHz): 0.479, 0.248, 0.214

C#C[C@@H]1[C@@H](S)C[C@@H](B(O)O)O[C@@H]1F, C7H10BFO3S:

Harmonic vibrations (cm^-1): 46, 55, 98, 116, 134, 150, 176, 231, 244, 255, 303, 343, 372, 400, 430, 469, 494, 552, 564, 624, 651, 652, 658, 668, 712, 800, 829, 875, 900, 926, 975, 1024, 1047, 1061, 1074, 1079, 1106, 1144, 1183, 1210, 1228, 1273, 1301, 1318, 1340, 1361, 1385, 1386, 1408, 1435, 1463, 1485, 2179, 2702, 3023, 3037, 3045, 3083, 3106, 3112, 3462, 3824, 3860
Zero-point energy: 107.9 kcal/mol
Entropy at 298.15 K (vibrations below 60 cm^-1 counted as 60): 478.7 J/(mol K)
Rotational constants (GHz): 1.108, 0.463, 0.353

C#C[C@@H]1[C@H](F)O[C@@H](B(O)O)C[C@@H]1S, C7H10BFO3S:

Harmonic vibrations (cm^-1): 49, 61, 100, 121, 132, 146, 160, 184, 235, 289, 295, 339, 367, 421, 457, 484, 524, 556, 567, 637, 647, 656, 657, 668, 685, 774, 822, 880, 910, 932, 982, 1002, 1026, 1050, 1066, 1078, 1102, 1151, 1180, 1218, 1256, 1263, 1298, 1322, 1343, 1360, 1387, 1396, 1415, 1437, 1462, 1480, 2177, 2703, 3020, 3028, 3039, 3076, 3100, 3100, 3461, 3824, 3858
Zero-point energy: 107.8 kcal/mol
Entropy at 298.15 K (vibrations below 60 cm^-1 counted as 60): 478.6 J/(mol K)
Rotational constants (GHz): 1.274, 0.466, 0.394

C#C[C@@H]1[C@@H]2CCCC[C@@H]2CCCC[C@@H]1SC, C15H24S:

Harmonic vibrations (cm^-1): 44, 69, 81, 110, 130, 141, 154, 173, 182, 216, 241, 254, 258, 296, 320, 358, 362, 381, 388, 402, 464, 485, 507, 612, 631, 640, 652, 703, 733, 741, 760, 792, 815, 827, 846, 864, 895, 915, 936, 945, 966, 972, 988, 994, 1015, 1041, 1049, 1080, 1087, 1102, 1111, 1125, 1132, 1151, 1160, 1187, 1229, 1234, 1248, 1259, 1271, 1282, 1302, 1310, 1318, 1331, 1347, 1349, 1357, 1365, 1372, 1382, 1386, 1390, 1393, 1397, 1401, 1411, 1429, 1476, 1486, 1489, 1490, 1490, 1493, 1495, 1506, 1509, 1516, 2164, 2982, 3010, 3015, 3018, 3025, 3027, 3028, 3032, 3035, 3040, 3040, 3044, 3054, 3056, 3059, 3070, 3074, 3076, 3080, 3086, 3100, 3118, 3138, 3461
Zero-point energy: 225.9 kcal/mol
Entropy at 298.15 K (vibrations below 60 cm^-1 counted as 60): 531.8 J/(mol K)
Rotational constants (GHz): 0.674, 0.353, 0.302